A distorted molecule: computed positions (Å) and forces (eV/Å, ±0.009); atoms in the order of the SMILES, hydrogens last

## Cc1ccc(C[C@@H]([SiH3])N=O)cc1

Energy above the relaxed shape: 0.340 eV

Positions:
C1 -1.431 0.357 3.693
C2 -0.838 -0.002 2.394
C3 -1.557 -0.713 1.423
C4 -1.035 -1.029 0.166
C5 0.284 -0.693 -0.122
C6 0.878 -1.037 -1.465
C7 0.300 -0.162 -2.539
Si8 0.844 1.685 -2.387
N9 0.646 -0.515 -3.929
O10 1.597 -1.325 -4.050
C11 1.030 -0.033 0.847
C12 0.477 0.308 2.090
H13 -0.936 1.221 4.180
H14 -2.494 0.600 3.640
H15 -1.254 -0.456 4.390
H16 -2.645 -0.911 1.575
H17 -1.627 -1.537 -0.509
H18 1.949 -0.952 -1.430
H19 0.621 -2.121 -1.750
H20 -0.795 -0.106 -2.520
H21 0.302 2.422 -3.556
H22 2.277 1.727 -2.384
H23 0.241 2.235 -1.158
H24 2.087 0.208 0.625
H25 1.121 0.806 2.788

Forces:
C1 0.076 0.722 1.245
C2 0.131 -0.267 -0.993
C3 -1.407 0.318 -0.333
C4 1.103 1.025 2.141
C5 0.216 -0.270 -0.218
C6 -0.969 -1.692 -0.020
C7 0.313 0.674 -0.778
Si8 -1.215 -0.148 -0.336
N9 1.595 -1.487 -0.084
O10 -1.928 1.682 0.534
C11 0.545 0.107 0.095
C12 0.550 -0.219 -0.834
H13 -0.143 -0.311 -0.548
H14 0.099 -0.279 -0.034
H15 -0.377 -0.231 0.173
H16 1.031 0.013 0.133
H17 -1.079 -0.945 -1.390
H18 0.498 -0.048 -0.078
H19 0.507 1.371 0.505
H20 0.082 -0.103 -0.025
H21 0.130 -0.083 0.153
H22 0.814 0.048 0.098
H23 0.144 -0.026 -0.009
H24 -0.720 -0.099 0.232
H25 0.004 0.247 0.368

Bond to hydrogen, length, relaxed length, force on H away from its neighbour:
C1–H13 1.108 1.088 -0.547
C1–H14 1.092 1.089 -0.157
C1–H15 1.085 1.091 0.223
C3–H16 1.116 1.083 -0.989
C4–H17 1.032 1.082 1.994
C6–H18 1.075 1.088 0.490
C6–H19 1.150 1.093 -1.531
C7–H20 1.097 1.094 -0.088
Si8–H21 1.484 1.473 -0.209
Si8–H22 1.434 1.475 0.815
Si8–H23 1.475 1.472 -0.076
C11–H24 1.107 1.083 -0.756
C12–H25 1.072 1.081 0.357